Effects of one substituent (computed, gas phase, 298.15 K, ±0.5 kcal/mol)

Bond dissociation enthalpy:

substituent,molecule,product,bond dissociation enthalpy (kcal/mol)
vinyl,C=CCC(N=O)c1cccs1,C=CC[CH]c1cccs1 + [N]=O,25.2
H,CC(N=O)c1cccs1,C[CH]c1cccs1 + [N]=O,24.7
silyl,O=NC(C[SiH3])c1cccs1,[N]=O + [SiH3]C[CH]c1cccs1,23.4
ethynyl,C#CCC(N=O)c1cccs1,C#CC[CH]c1cccs1 + [N]=O,24.8
chloro,O=NC(CCl)c1cccs1,[N]=O + ClC[CH]c1cccs1,23.4
methylsulfonyl,CS(=O)(=O)CC(N=O)c1cccs1,CS(=O)(=O)C[CH]c1cccs1 + [N]=O,22.1
formyl,O=CCC(N=O)c1cccs1,O=CC[CH]c1cccs1 + [N]=O,24.3
4-nitrophenyl,O=NC(Cc1ccc([N+](=O)[O-])cc1)c1cccs1,[N]=O + O=[N+]([O-])c1ccc(C[CH]c2cccs2)cc1,25.0

Proton affinity:

substituent,molecule,product,proton affinity (kcal/mol)
isopropyl,CC(C)CC(=O)OC(=O)C[SiH3],CC(C)CC(=[OH+])OC(=O)C[SiH3],205.3
oxiranyl,O=C(C[SiH3])OC(=O)CC1CO1,O=C(C[SiH3])OC(=[OH+])CC1CO1,206.2
H,CC(=O)OC(=O)C[SiH3],CC(=[OH+])OC(=O)C[SiH3],201.8
fluoromethyl,O=C(C[SiH3])OC(=O)CCF,O=C(C[SiH3])OC(=[OH+])CCF,200.8
benzyl,O=C(C[SiH3])OC(=O)CCc1ccccc1,O=C(C[SiH3])OC(=[OH+])CCc1ccccc1,206.2
formyl,O=CCC(=O)OC(=O)C[SiH3],O=CCC(=[OH+])OC(=O)C[SiH3],200.7

substituent,molecule,product,proton affinity (kcal/mol)
nitro,CCC1CN([N+](=O)[O-])CCO1,CCC1C[NH+]([N+](=O)[O-])CCO1,196.1
methoxy,CCC1CN(OC)CCO1,CCC1C[NH+](OC)CCO1,219.0
amino,CCC1CN(N)CCO1,CCC1C[NH+](N)CCO1,222.2
ethynyl,C#CN1CCOC(CC)C1,C#C[NH+]1CCOC(CC)C1,209.1
aminomethyl,CCC1CN(CN)CCO1,CCC1C[NH+](CN)CCO1,231.4
acetoxy,CCC1CN(OC(C)=O)CCO1,CCC1C[NH+](OC(C)=O)CCO1,222.6
mercapto,CCC1CN(S)CCO1,CCC1C[NH+](S)CCO1,213.4
phenyl,CCC1CN(c2ccccc2)CCO1,CCC1C[NH+](c2ccccc2)CCO1,226.6
dimethylamino,CCC1CN(N(C)C)CCO1,CCC1C[NH+](N(C)C)CCO1,226.9
benzyl,CCC1CN(Cc2ccccc2)CCO1,CCC1C[NH+](Cc2ccccc2)CCO1,231.6
ethyl,CCC1CN(CC)CCO1,CCC1C[NH+](CC)CCO1,230.0
methylthio,CCC1CN(SC)CCO1,CCC1C[NH+](SC)CCO1,219.1
methyl,CCC1CN(C)CCO1,CCC1C[NH+](C)CCO1,227.6
acetamido,CCC1CN(NC(C)=O)CCO1,CCC1C[NH+](NC(C)=O)CCO1,223.1
hydroxymethyl,CCC1CN(CO)CCO1,CCC1C[NH+](CO)CCO1,224.7
bromo,CCC1CN(Br)CCO1,CCC1C[NH+](Br)CCO1,213.3
tert-butyl,CCC1CN(C(C)(C)C)CCO1,CCC1C[NH+](C(C)(C)C)CCO1,234.1
hydroxy,CCC1CN(O)CCO1,CCC1C[NH+](O)CCO1,215.1
isopropyl,CCC1CN(C(C)C)CCO1,CCC1C[NH+](C(C)C)CCO1,232.3
cyclopropyl,CCC1CN(C2CC2)CCO1,CCC1C[NH+](C2CC2)CCO1,227.6